Calculated electron affinities of radicals (gas phase, 298.15 K, ±0.02 eV):

radical: anion, electron affinity (eV)
C#Cc1nc(C[O])c[nH]1: C#Cc1nc(C[O-])c[nH]1, 2.056
C#CC1=NC(CO)=C[N]1: C#Cc1nc(CO)c[n-]1, 2.980
C[N]C(=Nc1cnc2ncoc2n1)c1ccccc1: C[N-]C(=Nc1cnc2ncoc2n1)c1ccccc1, 3.138
[C]#Cc1nc(CO)c[nH]1: [C-]#Cc1nc(CO)c[nH]1, 3.408